Electron affinities of radicals (computed, gas phase, 298.15 K, machine-learned potential, ±0.02 eV):

{"radical": "[O]CCc1ccc(S)o1", "anion": "[O-]CCc1ccc(S)o1", "electron_affinity_ev": 2.223}
{"radical": "OCCc1ccc([S])o1", "anion": "OCCc1ccc([S-])o1", "electron_affinity_ev": 2.294}
{"radical": "O=C[C]1CCNC(=O)C1", "anion": "O=C[C-]1CCNC(=O)C1", "electron_affinity_ev": 2.011}
{"radical": "O=CC1CC[N]C(=O)C1", "anion": "O=CC1CC[N-]C(=O)C1", "electron_affinity_ev": 2.721}
{"radical": "O=CC1[CH]C(=O)NCC1", "anion": "O=CC1[CH-]C(=O)NCC1", "electron_affinity_ev": 1.944}
{"radical": "C=C[C](C=O)CN", "anion": "C=C[C-](C=O)CN", "electron_affinity_ev": 1.874}
{"radical": "C=CC(C=O)C[NH]", "anion": "C=CC(C=O)C[NH-]", "electron_affinity_ev": 1.278}
{"radical": "[C]#CCCC(C=C)=NC", "anion": "[C-]#CCCC(C=C)=NC", "electron_affinity_ev": 3.057}
{"radical": "CC([CH]C#N)CC=O", "anion": "CC([CH-]C#N)CC=O", "electron_affinity_ev": 1.708}
{"radical": "CC([CH]C=O)CC#N", "anion": "CC([CH-]C=O)CC#N", "electron_affinity_ev": 2.366}
{"radical": "CC(C[NH])C(F)(F)F", "anion": "CC(C[NH-])C(F)(F)F", "electron_affinity_ev": 1.121}
{"radical": "C=CCOCC=CC[O]", "anion": "C=CCOCC=CC[O-]", "electron_affinity_ev": 2.114}
{"radical": "COC(=S)[CH]C(C)=O", "anion": "COC(=S)[CH-]C(C)=O", "electron_affinity_ev": 2.971}
{"radical": "[CH2]C(=O)CC(=S)OC", "anion": "[CH2-]C(=O)CC(=S)OC", "electron_affinity_ev": 2.164}
{"radical": "CP(C)C=C([O])CC=O", "anion": "CP(C)C=C([O-])CC=O", "electron_affinity_ev": 2.468}
{"radical": "CP(C)C=C(O)[CH]C=O", "anion": "CP(C)C=C(O)[CH-]C=O", "electron_affinity_ev": 2.387}